Calculated conformers of CC#CCC(=O)O/N=C/CC#N (gas phase, atoms numbered as in the SMILES, hydrogens last, from a machine-learned potential, ±0.4 kJ/mol)

conformer: shape | energy above the lowest (kJ/mol)
- 1: C3-C4-C5-O6 -2°; C4-C5-O7-N8 178°; C5-O7-N8-C9 179°; N8-C9-C10-C11 -125° | 0.0
- 2: C3-C4-C5-O6 124°; C4-C5-O7-N8 179°; C5-O7-N8-C9 -178°; N8-C9-C10-C11 -125° | 0.1
- 3: C3-C4-C5-O6 111°; C4-C5-O7-N8 175°; C5-O7-N8-C9 174°; N8-C9-C10-C11 -127° | 0.1
- 4: C3-C4-C5-O6 127°; C4-C5-O7-N8 -177°; C5-O7-N8-C9 -173°; N8-C9-C10-C11 128° | 0.2
- 5: C3-C4-C5-O6 -137°; C4-C5-O7-N8 177°; C5-O7-N8-C9 177°; N8-C9-C10-C11 127° | 0.3